**Heats of reaction, calculated (isolated molecules, 298.15 K, ±0.9 kcal/mol)**

reaction,type,reaction enthalpy (kcal/mol)
COC(=O)c1cnc(Cc2ccccc2)cn1 + ClCl (chlorine) ⇌ COC(=O)c1cnc(C(Cl)c2ccccc2)cn1 + Cl (hydrogen chloride),chlorination of a saturated carbon,-26.8
COC(=O)c1cnc(Cc2ccccc2)cn1 + O[N+](=O)[O-] (nitric acid) ⇌ COC(=O)c1ncc(Cc2ccccc2)nc1[N+](=O)[O-] + O (water),nitration of the aromatic ring with nitric acid,-22.2
COC(=O)c1cnc(Cc2ccccc2)cn1 + ClCl (chlorine) ⇌ COC(=O)c1cnc(Cc2ccccc2Cl)cn1 + Cl (hydrogen chloride),chlorination of the aromatic ring,-30.0
COC(=O)c1cnc(Cc2ccccc2)cn1 + O[N+](=O)[O-] (nitric acid) ⇌ COC(=O)c1cnc(Cc2ccccc2)c([N+](=O)[O-])n1 + O (water),nitration of the aromatic ring with nitric acid,-25.5
COC(=O)c1cnc(Cc2ccccc2)cn1 + O (water) ⇌ CO (methanol) + O=C(O)c1cnc(Cc2ccccc2)cn1,hydrolysis of the C(=O)-O bond,2.6
COC(=O)c1cnc(Cc2ccccc2)cn1 + C (methane) ⇌ COC=O (methyl formate) + Cc1cnc(Cc2ccccc2)cn1,exchange of groups with methane,4.8
COC(=O)c1cnc(Cc2ccccc2)cn1 + ClCl (chlorine) ⇌ COC(=O)c1cnc(Cc2ccc(Cl)cc2)cn1 + Cl (hydrogen chloride),chlorination of the aromatic ring,-29.3
COC(=O)c1cnc(N(C)C)cn1 + ClCl (chlorine) ⇌ COC(=O)c1ncc(N(C)C)nc1Cl + Cl (hydrogen chloride),chlorination of the aromatic ring,-26.0
COC(=O)c1cnc(N(C)C)cn1 + O[N+](=O)[O-] (nitric acid) ⇌ COC(=O)c1cnc(N(C)C)c([N+](=O)[O-])n1 + O (water),nitration of the aromatic ring with nitric acid,-23.7
COC(=O)c1cnc(N(C)C)cn1 + ClCl (chlorine) ⇌ COC(=O)c1cnc(N(C)C)c(Cl)n1 + Cl (hydrogen chloride),chlorination of the aromatic ring,-26.2
COC(=O)c1cnc(N(C)C)cn1 + ClCl (chlorine) ⇌ COC(=O)c1cnc(N(C)CCl)cn1 + Cl (hydrogen chloride),chlorination of a saturated carbon,-31.6
COC(=O)c1cnc(N(C)C)cn1 + O (water) ⇌ CN(C)c1cnc(C(=O)O)cn1 + CO (methanol),hydrolysis of the C(=O)-O bond,2.4
COC(=O)c1cnc(N(C)C)cn1 + ClCl (chlorine) ⇌ CN(C)c1cnc(C(=O)OCCl)cn1 + Cl (hydrogen chloride),chlorination of a saturated carbon,-28.4
COC(=O)c1cnc(N(C)C)cn1 + O[N+](=O)[O-] (nitric acid) ⇌ COC(=O)c1ncc(N(C)C)nc1[N+](=O)[O-] + O (water),nitration of the aromatic ring with nitric acid,-23.0
COC(=O)c1cnc(N(C)C)cn1 + C (methane) ⇌ COC=O (methyl formate) + Cc1cnc(N(C)C)cn1,exchange of groups with methane,7.2